Tautomeric equilibria, calculated (isolated molecules, 298.15 K, ±0.5 kcal/mol)

{"tautomer_a": "CN(C)C1CC(C#N)=C(O)O1", "tautomer_b": "CN(C)C1CC(C#N)C(=O)O1", "delta_h_a_to_b_kcal_per_mol": -12.9, "delta_g_a_to_b_kcal_per_mol": -12.8, "b_at_equilibrium": ">99"}